## Calculated enthalpies of isomers (gas phase, 298.15 K)

### C6H11NO2S (±0.5 kcal/mol)

isomer,enthalpy above the lowest of these (kcal/mol)
CC[C@@H]1NC(=O)[C@H]1[S@](C)=O,29.7
C[S@@](=O)[C@H]1CC[C@@H](N)C1=O,26.1
CSN1CC[C@@H](O)CC1=O,10.7
O=C1C[C@@H](S)CCN1CO,0.0

### C6H9FO (±0.18 kcal/mol)

isomer,enthalpy above the lowest of these (kcal/mol)
C=COC/C=C\CF,2.3
C=COC/C=C/CF,0.0

### C7H8N2 (±0.4 kcal/mol)

isomer,enthalpy above the lowest of these (kcal/mol)
C#Cc1cc(CC)[nH]n1,38.3
C=Cc1cc(C=C)[nH]n1,23.1
C=Cc1ccncc1N,2.4
C=Cc1cncc(N)c1,2.3
C=Cc1cnccc1N,0.0